Computed conformers (isolated molecules, atoms numbered as in the SMILES, hydrogens last, from a machine-learned potential, ±0.4 kJ/mol):

CO[C@@H]1CN[C@@]2(OC)[C@@](CF)(CC[C@]2(OC)P(C)C)C1

conformer	shape	energy above the lowest (kJ/mol)
1	C1-O2-C3-C4 -168°; N5-C6-O7-C8 -29°; C6-C9-C10-F11 177°; C13-C14-O15-C16 -179°; C13-C14-P17-C18 -35°	0.0
2	C1-O2-C3-C4 -168°; N5-C6-O7-C8 -28°; C6-C9-C10-F11 -67°; C13-C14-O15-C16 176°; C13-C14-P17-C18 -31°	8.4
3	C1-O2-C3-C4 -167°; N5-C6-O7-C8 -30°; C6-C9-C10-F11 94°; C13-C14-O15-C16 -56°; C13-C14-P17-C18 60°; hydrogen bond N5-H···O15 2.16 Å	9.3
4	C1-O2-C3-C4 -167°; N5-C6-O7-C8 -31°; C6-C9-C10-F11 174°; C13-C14-O15-C16 -22°; C13-C14-P17-C18 77°	12.4
5	C1-O2-C3-C4 -78°; N5-C6-O7-C8 -33°; C6-C9-C10-F11 -180°; C13-C14-O15-C16 167°; C13-C14-P17-C18 66°	17.0

CO[C@@H]1CN[C@@]2(OC)[C@](CF)(CC[C@]2(OC)P(C)C)C1

conformer	shape	energy above the lowest (kJ/mol)
1	C1-O2-C3-C4 -165°; N5-C6-O7-C8 -41°; C6-C9-C10-F11 -177°; C13-C14-O15-C16 -6°; C13-C14-P17-C18 75°; O2 on C3 axial; O7 on C6 axial; C14 on C6 equatorial; C10 on C9 equatorial; C12 on C9 axial	0.0
2	C1-O2-C3-C4 -174°; N5-C6-O7-C8 -25°; C6-C9-C10-F11 175°; C13-C14-O15-C16 -179°; C13-C14-P17-C18 71°	8.5
3	C1-O2-C3-C4 -72°; N5-C6-O7-C8 -47°; C6-C9-C10-F11 -175°; C13-C14-O15-C16 23°; C13-C14-P17-C18 163°	16.8
4	C1-O2-C3-C4 62°; N5-C6-O7-C8 -26°; C6-C9-C10-F11 175°; C13-C14-O15-C16 -178°; C13-C14-P17-C18 71°	17.0
5	C1-O2-C3-C4 -174°; N5-C6-O7-C8 -27°; C6-C9-C10-F11 -77°; C13-C14-O15-C16 -178°; C13-C14-P17-C18 70°	18.9

CO[C@@H]1CN[C@]2(OC)[C@@](CF)(CC[C@]2(OC)P(C)C)C1

conformer	shape	energy above the lowest (kJ/mol)
1	C1-O2-C3-C4 -164°; N5-C6-O7-C8 -46°; C6-C9-C10-F11 176°; C13-C14-O15-C16 -179°; C13-C14-P17-C18 79°	0.0
2	C1-O2-C3-C4 64°; N5-C6-O7-C8 48°; C6-C9-C10-F11 176°; C13-C14-O15-C16 49°; C13-C14-P17-C18 66°; O2 on C3 equatorial; O7 on C6 axial; C14 on C6 equatorial; C10 on C9 equatorial; C12 on C9 axial	3.8
3	C1-O2-C3-C4 -77°; N5-C6-O7-C8 43°; C6-C9-C10-F11 95°; C13-C14-O15-C16 -176°; C13-C14-P17-C18 67°; O2 on C3 equatorial; O7 on C6 axial; C14 on C6 equatorial; C10 on C9 equatorial; C12 on C9 axial	7.9
4	C1-O2-C3-C4 -68°; N5-C6-O7-C8 36°; C6-C9-C10-F11 179°; C13-C14-O15-C16 -42°; C13-C14-P17-C18 145°	10.7
5	C1-O2-C3-C4 -168°; N5-C6-O7-C8 -45°; C6-C9-C10-F11 -76°; C13-C14-O15-C16 -167°; C13-C14-P17-C18 -43°	12.0

CO[C@@H]1CN[C@@]23CCC[C@H]2CCC[C@@H]13

conformer	shape	energy above the lowest (kJ/mol)
1	C1-O2-C3-C4 -167°; N5 on C6 axial; C7 on C6 equatorial; C9 on C10 equatorial; C3 on C14 equatorial	0.0
2	C1-O2-C3-C4 -78°; N5 on C6 axial; C7 on C6 equatorial; C9 on C10 equatorial; C3 on C14 equatorial	1.7
3	C1-O2-C3-C4 -171°	11.0
4	C1-O2-C3-C4 -69°	11.4
5	C1-O2-C3-C4 66°; N5 on C6 axial; C7 on C6 equatorial; C9 on C10 equatorial; C3 on C14 equatorial	20.5

CO[C@@H]1CN[C@]23CCC[C@@H]2CCC[C@@H]13

conformer	shape	energy above the lowest (kJ/mol)
1	C1-O2-C3-C4 -73°	0.0
2	C1-O2-C3-C4 -162°	2.9
3	C1-O2-C3-C4 72°	7.7

CO[C@@H]1CN[C@@H]2[C@@H](P(C)C)C[C@@H](/C(C)=N\O)[C@@]21O

conformer	shape	energy above the lowest (kJ/mol)
1	C1-O2-C3-C4 -87°; C6-C7-P8-C9 -72°; C11-C12-C13-C14 14°; C13-N15-O16-H40 176°; C12-C17-O18-H41 -63°	0.0
2	C1-O2-C3-C4 -89°; C6-C7-P8-C9 47°; C11-C12-C13-C14 16°; C13-N15-O16-H40 176°; C12-C17-O18-H41 -63°	3.9
3	C1-O2-C3-C4 -159°; C6-C7-P8-C9 -67°; C11-C12-C13-C14 -121°; C13-N15-O16-H40 178°; C12-C17-O18-H41 33°; hydrogen bond O18-H···O16 1.84 Å	5.6
4	C1-O2-C3-C4 -82°; C6-C7-P8-C9 78°; C11-C12-C13-C14 -35°; C13-N15-O16-H40 180°; C12-C17-O18-H41 -69°; hydrogen bond O18-H···O16 1.92 Å	17.4
5	C1-O2-C3-C4 -87°; C6-C7-P8-C9 -178°; C11-C12-C13-C14 21°; C13-N15-O16-H40 179°; C12-C17-O18-H41 73°	18.0